**Effects of one substituent (calculated, isolated molecules, 298.15 K, ±3 kJ/mol)**

**Bond dissociation enthalpy**

| substituent | molecule | product | bond dissociation enthalpy (kJ/mol) |
| --- | --- | --- | --- |
| chloro | CCCC(=O)Nc1cccc(Cl)c1 | [CH2]CC + O=[C]Nc1cccc(Cl)c1 | 368 |
| methylsulfonyl | CCCC(=O)Nc1cccc(S(C)(=O)=O)c1 | [CH2]CC + CS(=O)(=O)c1cccc(N[C]=O)c1 | 370 |
| formyl | CCCC(=O)Nc1cccc(C=O)c1 | [CH2]CC + O=[C]Nc1cccc(C=O)c1 | 369 |
| carbamoyl | CCCC(=O)Nc1cccc(C(N)=O)c1 | [CH2]CC + NC(=O)c1cccc(N[C]=O)c1 | 369 |
| phenyl | CCCC(=O)Nc1cccc(-c2ccccc2)c1 | [CH2]CC + O=[C]Nc1cccc(-c2ccccc2)c1 | 367 |
| amino | CCCC(=O)Nc1cccc(N)c1 | [CH2]CC + Nc1cccc(N[C]=O)c1 | 366 |
| dimethylamino | CCCC(=O)Nc1cccc(N(C)C)c1 | [CH2]CC + CN(C)c1cccc(N[C]=O)c1 | 365 |
| methyl | CCCC(=O)Nc1cccc(C)c1 | [CH2]CC + Cc1cccc(N[C]=O)c1 | 366 |

| substituent | molecule | product | bond dissociation enthalpy (kJ/mol) |
| --- | --- | --- | --- |
| benzyl | CC(C)c1cccc(Cc2ccccc2)c1 | CC(C)c1cc[c]c(Cc2ccccc2)c1 + [H] | 472 |
| acetamido | CC(=O)Nc1cccc(C(C)C)c1 | CC(=O)Nc1[c]ccc(C(C)C)c1 + [H] | 473 |
| dimethylamino | CC(C)c1cccc(N(C)C)c1 | CC(C)c1cc[c]c(N(C)C)c1 + [H] | 466 |
| cyano | CC(C)c1cccc(C#N)c1 | CC(C)c1cc[c]c(C#N)c1 + [H] | 480 |
| bromo | CC(C)c1cccc(Br)c1 | CC(C)c1cc[c]c(Br)c1 + [H] | 478 |
| amino | CC(C)c1cccc(N)c1 | CC(C)c1cc[c]c(N)c1 + [H] | 474 |
| aminomethyl | CC(C)c1cccc(CN)c1 | CC(C)c1cc[c]c(CN)c1 + [H] | 471 |
| isopropyl | CC(C)c1cccc(C(C)C)c1 | CC(C)c1[c]ccc(C(C)C)c1 + [H] | 470 |

**Deprotonation enthalpy**

| substituent | molecule | product | deprotonation enthalpy (kJ/mol) |
| --- | --- | --- | --- |
| formyl | O=CCCc1cccc(Cc2ccccc2)c1 | O=C[CH-]Cc1cccc(Cc2ccccc2)c1 | 1484 |
| acetyl | CC(=O)CCc1cccc(Cc2ccccc2)c1 | CC(=O)[CH-]Cc1cccc(Cc2ccccc2)c1 | 1499 |
| carbamoyl | NC(=O)CCc1cccc(Cc2ccccc2)c1 | NC(=O)[CH-]Cc1cccc(Cc2ccccc2)c1 | 1544 |
| cyano | N#CCCc1cccc(Cc2ccccc2)c1 | N#C[CH-]Cc1cccc(Cc2ccccc2)c1 | 1538 |
| nitro | O=[N+]([O-])CCc1cccc(Cc2ccccc2)c1 | O=[N+]([O-])[CH-]Cc1cccc(Cc2ccccc2)c1 | 1462 |
| carboxy | O=C(O)CCc1cccc(Cc2ccccc2)c1 | O=C(O)[CH-]Cc1cccc(Cc2ccccc2)c1 | 1518 |